**Calculated effects of one substituent (gas phase, 298.15 K, ±2 kJ/mol)**

Bond dissociation enthalpy:

substituent	molecule	product	bond dissociation enthalpy (kJ/mol)
4-aminophenyl	C=CCOC(=N)Cc1ccc(N)cc1	C=C[CH]OC(=N)Cc1ccc(N)cc1 + [H]	347.0
isopropyl	C=CCOC(=N)CC(C)C	C=C[CH]OC(=N)CC(C)C + [H]	347.2
H	C=CCOC(C)=N	C=C[CH]OC(C)=N + [H]	347.3
2-furyl	C=CCOC(=N)Cc1ccco1	C=C[CH]OC(=N)Cc1ccco1 + [H]	348.0
bromo	C=CCOC(=N)CBr	C=C[CH]OC(=N)CBr + [H]	349.1
trifluoromethoxy	C=CCOC(=N)COC(F)(F)F	C=C[CH]OC(=N)COC(F)(F)F + [H]	349.9
trifluoromethyl	C=CCOC(=N)CC(F)(F)F	C=C[CH]OC(=N)CC(F)(F)F + [H]	350.4

Condensation of the acid with methylamine with CN:

substituent	molecule	product	reaction enthalpy (kJ/mol)
acetoxy	CC(=O)ON(CC#N)C(=O)O	CNC(=O)N(CC#N)OC(C)=O + O	-40.5
propynyl	CC#CN(CC#N)C(=O)O	CC#CN(CC#N)C(=O)NC + O	-40.1
cyclobutyl	N#CCN(C(=O)O)C1CCC1	CNC(=O)N(CC#N)C1CCC1 + O	-20.1
H	N#CCNC(=O)O	CNC(=O)NCC#N + O	-19.9
cyanomethyl	N#CCN(CC#N)C(=O)O	CNC(=O)N(CC#N)CC#N + O	-19.5
trimethylsilyl	C[Si](C)(C)N(CC#N)C(=O)O	CNC(=O)N(CC#N)[Si](C)(C)C + O	-18.7
tert-butyl	CC(C)(C)N(CC#N)C(=O)O	CNC(=O)N(CC#N)C(C)(C)C + O	-13.2

Deprotonation enthalpy:

substituent	molecule	product	deprotonation enthalpy (kJ/mol)
4-(trifluoromethyl)phenyl	OCc1ccc(-c2ccc(C(F)(F)F)cc2)[nH]1	OCc1ccc(-c2ccc(C(F)(F)F)cc2)[n-]1	1400.3
acetamido	CC(=O)Nc1ccc(CO)[nH]1	CC(=O)Nc1ccc(CO)[n-]1	1428.3
fluoro	OCc1ccc(F)[nH]1	OCc1ccc(F)[n-]1	1428.9
phenyl	OCc1ccc(-c2ccccc2)[nH]1	OCc1ccc(-c2ccccc2)[n-]1	1431.2
ethynyl	C#Cc1ccc(CO)[nH]1	C#Cc1ccc(CO)[n-]1	1434.5
mercapto	OCc1ccc(S)[nH]1	OCc1ccc(S)[n-]1	1438.5
silyl	OCc1ccc([SiH3])[nH]1	OCc1ccc([SiH3])[n-]1	1438.7
methoxy	COc1ccc(CO)[nH]1	COc1ccc(CO)[n-]1	1456.6
tert-butyl	CC(C)(C)c1ccc(CO)[nH]1	CC(C)(C)c1ccc(CO)[n-]1	1459.4
dimethylamino	CN(C)c1ccc(CO)[nH]1	CN(C)c1ccc(CO)[n-]1	1459.9
ethyl	CCc1ccc(CO)[nH]1	CCc1ccc(CO)[n-]1	1466.4
methyl	Cc1ccc(CO)[nH]1	Cc1ccc(CO)[n-]1	1471.3